# Calculated geometry (gas phase, Å, at the energy minimum)

18
C6H9FN2
C -0.3477 -0.0903 0.8666
N 0.3300 2.7479 2.7319
H -1.3595 0.1849 1.1590
H 0.9840 -2.5306 0.3127
C -0.3767 -1.0116 -0.3256
H 0.3988 2.7392 -0.7262
C 0.4099 1.2098 0.5929
H 0.1358 -0.5740 1.7151
C 0.8216 -1.8846 -0.5516
C 0.3740 2.0853 1.7867
H -0.1958 1.2984 -1.3169
H -2.3095 -0.4206 -0.9359
H 0.6865 -2.5115 -1.4301
F 1.7712 0.8866 0.4188
H 1.7240 -1.2882 -0.6761
N -0.1208 1.9018 -0.5102
C -1.4451 -1.0420 -1.1270
H -1.4806 -1.7003 -1.9842

Structure: C=C(C)C[C@](N)(F)C#N

15
C5H8N2
C 0.2737 -1.3680 -0.8354
C 1.0249 0.9492 1.6328
H -0.0426 -2.2290 -0.2509
H -0.0717 -1.5016 -1.8600
H 1.3586 -1.2995 -0.8240
N 0.1803 1.0476 -1.0378
H -0.3203 -0.6448 1.8805
H 1.3047 0.9764 2.6753
C -0.2949 -0.0757 -0.2449
C -1.7796 -0.1697 -0.2638
C 0.1364 0.0612 1.1975
H -0.2465 1.9088 -0.7193
H 1.4953 1.6502 0.9594
H -0.0835 0.9206 -2.0061
N -2.9349 -0.2256 -0.3035

Structure: C=C[C@](C)(N)C#N

24
C8H14N2
H 0.9033 -2.2918 -2.6667
N 0.9216 0.4823 -2.7481
N -1.8419 -0.2633 -0.8082
H -2.2676 -0.5073 -1.6935
H 1.6534 0.9679 2.4804
C 0.4894 2.1639 0.2973
H -0.2329 -1.0972 1.2640
H -1.9223 0.7393 -0.6997
H 1.2577 -0.5518 0.5061
H 1.5537 2.0215 0.1032
H 0.1856 0.2908 3.1892
H -0.0072 2.2421 -0.6686
H 0.3657 2.0394 3.0291
H -1.1358 1.1647 1.2787
C -0.4039 -2.1685 -1.0136
C 0.3384 -0.0157 -1.8818
C -0.4392 -0.6724 -0.8026
C 0.1834 -0.3615 0.5730
C 0.2889 -2.8149 -1.9467
H -1.0220 -2.7057 -0.3043
H 0.2528 -3.8926 -2.0056
C -0.0572 1.0305 1.1585
H 0.3659 3.1167 0.8120
C 0.5701 1.0837 2.5479

Structure: C=C[C@](N)(C#N)CC(C)C

23
C8H12N2O
H 0.4019 0.5216 3.3125
C -1.1044 0.6043 1.8340
H 0.3460 1.7649 -0.1247
C -0.9489 -0.6912 1.0624
H -1.0332 1.4584 3.7919
C -0.8821 -0.4941 -0.4427
H 1.7870 -1.1925 -3.1924
C 1.1260 -0.3583 -3.3859
H -1.8210 -1.2996 1.3198
H -1.0673 -0.3286 3.7650
C 0.5203 -0.0978 -0.9364
N 2.1327 -2.1458 -0.5592
H -1.5734 0.2991 -0.7303
H 1.8895 1.3571 -0.5026
C 1.4317 -1.2406 -0.7206
N 1.0214 1.0091 -0.1158
H -1.1777 -1.4014 -0.9671
C 0.4563 0.2443 -2.4069
O -1.5597 1.6039 1.3195
C -0.6875 0.5682 3.2763
H -0.2026 1.0786 -2.6233
H 1.0231 -0.0261 -4.4083
H -0.0782 -1.2335 1.4348

Structure: C=C[C@](N)(C#N)CCC(C)=O

23
C7H13N2P
H 0.3493 1.1954 3.3608
C 0.6406 1.5458 0.9208
H 2.9682 0.3139 0.8106
C 0.9366 0.0934 0.8522
P -0.1690 0.0025 -1.7856
H -2.4098 0.8209 -1.2035
H 0.1514 -1.6531 -0.0571
C -0.1198 -0.5959 -0.0294
C -1.5251 1.2334 -1.6914
H 2.2890 0.1621 -0.6752
H 0.5968 -0.3751 4.3067
H -1.7889 1.5360 -2.7045
H -1.9974 -1.6363 -1.9181
C 0.5990 0.1429 3.3591
H 1.1604 -1.5554 2.2477
N 0.4309 2.6832 0.9577
C -1.1029 -1.4065 -2.4993
H -1.4003 -1.1562 -3.5169
H -0.4659 -2.2886 -2.5405
C 0.9005 -0.5037 2.2369
N 2.2540 -0.1698 0.2819
H -1.1938 2.1163 -1.1489
H -1.1037 -0.5051 0.4360

Structure: C=C[C@](N)(C#N)CP(C)C

18
C6H10N2
H 1.3689 -0.9647 1.7572
N -2.0155 -0.2788 2.1207
C -0.9030 -0.6944 -1.3445
N 1.1369 -0.7567 0.7947
C -0.2484 0.5115 -0.7473
C -1.0722 -0.0077 1.5070
C 0.7649 1.5888 1.2857
H 1.6447 1.8391 0.6969
H -1.8780 -0.9623 -0.9520
H 0.0523 2.4101 1.2460
H 0.6657 0.7536 -1.2902
C 0.1508 0.3119 0.7241
C -0.3487 -1.4455 -2.2954
H -0.9212 1.3693 -0.8023
H 1.0660 1.4444 2.3223
H -0.8565 -2.3124 -2.6926
H 0.6230 -1.2036 -2.7054
H 0.7703 -1.6024 0.3752

Structure: C=CC[C@](C)(N)C#N